Vibrations, calculated (gas phase, harmonic):

**CC(=O)C/C(O)=C\c1ccc(N)cc1, C11H13NO2**

Harmonic vibrations (cm^-1): 21, 38, 61, 72, 114, 161, 180, 225, 270, 299, 331, 358, 368, 414, 429, 463, 494, 504, 524, 584, 618, 642, 648, 660, 730, 803, 825, 830, 832, 850, 865, 902, 942, 958, 974, 1010, 1034, 1052, 1090, 1144, 1175, 1198, 1206, 1233, 1274, 1302, 1304, 1320, 1342, 1356, 1400, 1443, 1464, 1467, 1475, 1483, 1558, 1623, 1656, 1674, 1734, 1759, 3034, 3041, 3110, 3146, 3163, 3166, 3167, 3168, 3184, 3186, 3563, 3665, 3667
Zero-point energy: 138.7 kcal/mol
Entropy at 298.15 K (vibrations below 60 cm^-1 counted as 60): 488.8 J/(mol K)
Rotational constants (GHz): 1.411, 0.329, 0.299

**C1CC[C@H]2N[C@H]3OCC[C@H]3[C@H]2C1, C10H17NO**

Harmonic vibrations (cm^-1): 53, 121, 165, 190, 242, 306, 334, 377, 406, 445, 480, 560, 621, 660, 679, 746, 757, 803, 834, 843, 876, 878, 920, 930, 947, 972, 987, 1019, 1032, 1054, 1070, 1088, 1100, 1124, 1133, 1166, 1170, 1192, 1217, 1230, 1246, 1256, 1274, 1288, 1306, 1321, 1329, 1336, 1348, 1355, 1366, 1374, 1384, 1390, 1395, 1406, 1416, 1459, 1483, 1496, 1497, 1504, 1512, 1528, 3001, 3006, 3008, 3014, 3023, 3031, 3033, 3038, 3072, 3074, 3076, 3080, 3083, 3086, 3114, 3132, 3528
Zero-point energy: 166.4 kcal/mol
Entropy at 298.15 K (vibrations below 60 cm^-1 counted as 60): 403.6 J/(mol K)
Rotational constants (GHz): 1.806, 0.771, 0.688

**C1CC[C@H]2N[C@@H]3OCC[C@H]3[C@H]2C1, C10H17NO**

Harmonic vibrations (cm^-1): 61, 114, 133, 195, 212, 297, 324, 378, 418, 432, 467, 507, 609, 651, 673, 705, 757, 784, 830, 841, 862, 876, 920, 923, 936, 968, 994, 1006, 1032, 1060, 1077, 1114, 1118, 1120, 1152, 1169, 1177, 1199, 1210, 1218, 1241, 1252, 1271, 1290, 1297, 1311, 1337, 1348, 1358, 1368, 1370, 1381, 1390, 1402, 1407, 1412, 1428, 1452, 1480, 1494, 1497, 1506, 1508, 1528, 2964, 3004, 3011, 3015, 3021, 3031, 3034, 3052, 3053, 3067, 3073, 3080, 3081, 3085, 3105, 3128, 3533
Zero-point energy: 166.1 kcal/mol
Entropy at 298.15 K (vibrations below 60 cm^-1 counted as 60): 408.6 J/(mol K)
Rotational constants (GHz): 1.983, 0.699, 0.597

**C#C/C=C/[C@H]1C[C@@H]1CC(=O)O, C9H10O2**

Harmonic vibrations (cm^-1): 38, 42, 74, 105, 124, 149, 212, 288, 322, 384, 423, 469, 504, 523, 586, 618, 645, 651, 659, 813, 830, 840, 876, 916, 953, 984, 997, 1037, 1056, 1112, 1118, 1127, 1156, 1179, 1232, 1254, 1299, 1306, 1329, 1350, 1408, 1459, 1465, 1515, 1679, 1817, 2158, 3048, 3090, 3131, 3141, 3156, 3167, 3184, 3234, 3465, 3772
Zero-point energy: 105.0 kcal/mol
Entropy at 298.15 K (vibrations below 60 cm^-1 counted as 60): 445.3 J/(mol K)
Rotational constants (GHz): 1.892, 0.549, 0.445